**Conformers (calculated, isolated molecules, atoms numbered as in the SMILES, hydrogens last, machine-learned potential, ±0.1 kcal/mol)**

CSCN(C)C(=O)CCO:

{"conformer": "1", "shape": "C1-S2-C3-N4 69°; S2-C3-N4-C5 73°; C3-N4-C6-O7 0°; N4-C6-C8-C9 -179°; C6-C8-C9-O10 -62°; hydrogen bond O10-H···O7 2.07 Å", "relative_energy_kcal_per_mol": 0.00}
{"conformer": "2", "shape": "C1-S2-C3-N4 -176°; S2-C3-N4-C5 83°; C3-N4-C6-O7 175°; N4-C6-C8-C9 175°; C6-C8-C9-O10 63°; hydrogen bond O10-H···O7 2.06 Å", "relative_energy_kcal_per_mol": 2.14}
{"conformer": "3", "shape": "C1-S2-C3-N4 93°; S2-C3-N4-C5 -69°; C3-N4-C6-O7 7°; N4-C6-C8-C9 -175°; C6-C8-C9-O10 -63°; hydrogen bond O10-H···O7 2.08 Å", "relative_energy_kcal_per_mol": 2.52}
{"conformer": "4", "shape": "C1-S2-C3-N4 177°; S2-C3-N4-C5 -77°; C3-N4-C6-O7 -171°; N4-C6-C8-C9 178°; C6-C8-C9-O10 62°; hydrogen bond O10-H···O7 2.09 Å", "relative_energy_kcal_per_mol": 2.61}
{"conformer": "5", "shape": "C1-S2-C3-N4 -177°; S2-C3-N4-C5 -70°; C3-N4-C6-O7 7°; N4-C6-C8-C9 176°; C6-C8-C9-O10 63°; hydrogen bond O10-H···O7 2.07 Å", "relative_energy_kcal_per_mol": 3.01}

COC(=O)c1cc(/N=N/C2CCNCC2)ccn1:

{"conformer": "1", "shape": "C1-O2-C3-O4 0°; O2-C3-C5-C6 175°; C6-C7-N8-N9 160°; N8-N9-C10-C11 -124°; N9 on C10 axial", "relative_energy_kcal_per_mol": 0.00}
{"conformer": "2", "shape": "C1-O2-C3-O4 0°; O2-C3-C5-C6 -8°; C6-C7-N8-N9 -18°; N8-N9-C10-C11 -122°; N9 on C10 axial", "relative_energy_kcal_per_mol": 1.10}
{"conformer": "3", "shape": "C1-O2-C3-O4 0°; O2-C3-C5-C6 -9°; C6-C7-N8-N9 -21°; N8-N9-C10-C11 -126°; N9 on C10 axial", "relative_energy_kcal_per_mol": 1.14}
{"conformer": "4", "shape": "C1-O2-C3-O4 0°; O2-C3-C5-C6 -180°; C6-C7-N8-N9 15°; N8-N9-C10-C11 -129°", "relative_energy_kcal_per_mol": 5.93}
{"conformer": "5", "shape": "C1-O2-C3-O4 0°; O2-C3-C5-C6 179°; C6-C7-N8-N9 -22°; N8-N9-C10-C11 -114°", "relative_energy_kcal_per_mol": 5.96}

C#C[C@]1(CNc2cccnc2)CCO[C@@H](/N=N/c2csnn2)C1:

{"conformer": "1", "shape": "C2-C3-C4-N5 -61°; C3-C4-N5-C6 115°; C4-N5-C6-C7 -30°; O14-C15-N16-N17 -150°; N16-N17-C18-C19 1°; C2 on C3 axial; C4 on C3 equatorial; N16 on C15 equatorial", "relative_energy_kcal_per_mol": 0.00}
{"conformer": "2", "shape": "C2-C3-C4-N5 179°; C3-C4-N5-C6 -175°; C4-N5-C6-C7 18°; O14-C15-N16-N17 -151°; N16-N17-C18-C19 -1°; C2 on C3 axial; C4 on C3 equatorial; N16 on C15 equatorial", "relative_energy_kcal_per_mol": 0.65}
{"conformer": "3", "shape": "C2-C3-C4-N5 -55°; C3-C4-N5-C6 -82°; C4-N5-C6-C7 151°; O14-C15-N16-N17 -138°; N16-N17-C18-C19 -166°; C2 on C3 axial; C4 on C3 equatorial; N16 on C15 equatorial", "relative_energy_kcal_per_mol": 1.36}
{"conformer": "4", "shape": "C2-C3-C4-N5 179°; C3-C4-N5-C6 -112°; C4-N5-C6-C7 25°; O14-C15-N16-N17 -143°; N16-N17-C18-C19 -166°; C2 on C3 axial; C4 on C3 equatorial; N16 on C15 equatorial", "relative_energy_kcal_per_mol": 1.99}
{"conformer": "5", "shape": "C2-C3-C4-N5 -179°; C3-C4-N5-C6 176°; C4-N5-C6-C7 -18°; O14-C15-N16-N17 -141°; N16-N17-C18-C19 -167°; C2 on C3 axial; C4 on C3 equatorial; N16 on C15 equatorial", "relative_energy_kcal_per_mol": 2.73}

N[C@H](CCO)c1nnnn1C(F)F:

{"conformer": "1", "shape": "H14-N1-C2-C3 71°; N1-C2-C3-C4 63°; C2-C3-C4-O5 -70°; C3-C4-O5-H21 47°; N1-C2-C6-N7 36°; hydrogen bond O5-H···N1 2.02 Å", "relative_energy_kcal_per_mol": 0.00}
{"conformer": "2", "shape": "H14-N1-C2-C3 75°; N1-C2-C3-C4 67°; C2-C3-C4-O5 65°; C3-C4-O5-H21 -171°; N1-C2-C6-N7 37°", "relative_energy_kcal_per_mol": 1.63}
{"conformer": "3", "shape": "H14-N1-C2-C3 66°; N1-C2-C3-C4 172°; C2-C3-C4-O5 -57°; C3-C4-O5-H21 -69°; N1-C2-C6-N7 86°", "relative_energy_kcal_per_mol": 2.10}
{"conformer": "4", "shape": "H14-N1-C2-C3 -77°; N1-C2-C3-C4 -62°; C2-C3-C4-O5 70°; C3-C4-O5-H21 -48°; N1-C2-C6-N7 -5°; hydrogen bond O5-H···N1 2.03 Å", "relative_energy_kcal_per_mol": 2.33}
{"conformer": "5", "shape": "H14-N1-C2-C3 61°; N1-C2-C3-C4 78°; C2-C3-C4-O5 -57°; C3-C4-O5-H21 -177°; N1-C2-C6-N7 133°; hydrogen bond N1-H···O5 2.17 Å", "relative_energy_kcal_per_mol": 2.39}

C[P@](CCS[C@H]1N[C@@H](C=O)CCS1)C(C)(C)c1ccnc(S)n1:

{"conformer": "1", "shape": "C1-P2-C3-C4 89°; P2-C3-C4-S5 -169°; C3-C4-S5-C6 -51°; C4-S5-C6-N7 -180°; N7-C8-C9-O10 142°; S5 on C6 equatorial; C9 on C8 equatorial", "relative_energy_kcal_per_mol": 0.00}
{"conformer": "2", "shape": "C1-P2-C3-C4 65°; P2-C3-C4-S5 175°; C3-C4-S5-C6 60°; C4-S5-C6-N7 -81°; N7-C8-C9-O10 137°; S5 on C6 equatorial; C9 on C8 equatorial", "relative_energy_kcal_per_mol": 0.74}
{"conformer": "3", "shape": "C1-P2-C3-C4 77°; P2-C3-C4-S5 -83°; C3-C4-S5-C6 -65°; C4-S5-C6-N7 -38°; N7-C8-C9-O10 144°; S5 on C6 equatorial; C9 on C8 equatorial", "relative_energy_kcal_per_mol": 0.80}
{"conformer": "4", "shape": "C1-P2-C3-C4 62°; P2-C3-C4-S5 48°; C3-C4-S5-C6 63°; C4-S5-C6-N7 -71°; N7-C8-C9-O10 -160°; S5 on C6 equatorial; C9 on C8 equatorial", "relative_energy_kcal_per_mol": 2.02}
{"conformer": "5", "shape": "C1-P2-C3-C4 146°; P2-C3-C4-S5 67°; C3-C4-S5-C6 86°; C4-S5-C6-N7 -61°; N7-C8-C9-O10 -3°; hydrogen bond N7-H···N23 2.21 Å", "relative_energy_kcal_per_mol": 2.37}

CS(=O)(=O)CC#CCC(=O)O:

{"conformer": "1", "shape": "C1-S2-C5-C6 -56°; C7-C8-C9-O10 1°; C8-C9-O11-H19 180°", "relative_energy_kcal_per_mol": 0.00}
{"conformer": "2", "shape": "C1-S2-C5-C6 55°; C7-C8-C9-O10 -145°; C8-C9-O11-H19 177°", "relative_energy_kcal_per_mol": 1.57}
{"conformer": "3", "shape": "C1-S2-C5-C6 58°; C7-C8-C9-O10 1°; C8-C9-O11-H19 180°", "relative_energy_kcal_per_mol": 1.83}

19
CS(=O)(=O)CC#CCC(=O)O conformer 1, 0.00 kcal/mol
C -2.20 -0.36 0.39
S -1.63 0.26 1.94
O -2.73 0.88 2.62
O -0.86 -0.75 2.59
C -0.52 1.59 1.48
C 0.53 1.13 0.59
C 1.33 0.64 -0.17
C 2.24 -0.02 -1.09
C 1.55 -1.07 -1.92
O 0.38 -1.36 -1.87
O 2.43 -1.67 -2.75
H -1.35 -0.72 -0.19
H -2.74 0.42 -0.13
H -2.87 -1.18 0.63
H -0.13 1.95 2.43
H -1.13 2.38 1.02
H 2.70 0.70 -1.77
H 3.06 -0.50 -0.55
H 1.93 -2.33 -3.25

19
CS(=O)(=O)CC#CCC(=O)O conformer 2, 1.57 kcal/mol
C 1.24 1.84 -0.10
S 2.08 0.75 -1.21
O 3.48 1.07 -1.19
O 1.36 0.71 -2.44
C 1.92 -0.85 -0.41
C 0.53 -1.19 -0.14
C -0.64 -1.38 0.07
C -2.06 -1.58 0.32
C -2.71 -0.48 1.13
O -3.58 -0.66 1.93
O -2.23 0.74 0.82
H 1.74 1.83 0.86
H 1.32 2.83 -0.55
H 0.20 1.53 -0.02
H 2.52 -0.82 0.49
H 2.38 -1.54 -1.12
H -2.23 -2.52 0.85
H -2.59 -1.64 -0.63
H -2.74 1.36 1.35

19
CS(=O)(=O)CC#CCC(=O)O conformer 3, 1.83 kcal/mol
C -2.00 0.63 -1.91
S -1.64 2.09 -0.99
O -2.87 2.80 -0.78
O -0.52 2.74 -1.58
C -1.15 1.45 0.62
C -0.02 0.55 0.55
C 0.91 -0.22 0.47
C 2.04 -1.13 0.41
C 2.02 -2.18 1.50
O 1.19 -2.30 2.36
O 3.10 -2.98 1.39
H -2.30 0.98 -2.90
H -1.10 0.02 -1.98
H -2.81 0.09 -1.44
H -0.92 2.35 1.19
H -2.03 0.98 1.06
H 2.06 -1.66 -0.55
H 2.98 -0.59 0.48
H 3.05 -3.62 2.11